**Enthalpies of isomers (computed, gas phase, 298.15 K)**

C4H2ClFN2OS (±0.009 eV):

| isomer | ΔH relative to the lowest isomer listed (eV) |
| --- | --- |
| O/N=C/c1sc(Cl)nc1F | 0.044 |
| O/N=C\c1sc(Cl)nc1F | 0.000 |

C14H19ClOSi (±0.012 eV):

| isomer | ΔH relative to the lowest isomer listed (eV) |
| --- | --- |
| C[Si](C)(C)[C@@H]1CC[C@@H](c2ccc(Cl)cc2)C1=O | 0.030 |
| C[Si](C)(C)[C@@H]1CC[C@H](c2ccc(Cl)cc2)C1=O | 0.000 |

C7H9N2O2P (±0.02 eV):

| isomer | ΔH relative to the lowest isomer listed (eV) |
| --- | --- |
| NC[P@@H]c1ccc([N+](=O)[O-])cc1 | 2.432 |
| C[P@@](CC(=O)O)c1ccnnc1 | 0.000 |

C6H9NO2 (±0.008 eV):

| isomer | ΔH relative to the lowest isomer listed (eV) |
| --- | --- |
| C=C(C)/C=N\OC(C)=O | 0.162 |
| C=C(C)/C=N/OC(C)=O | 0.000 |

C8H15O2P (±0.02 eV):

| isomer | ΔH relative to the lowest isomer listed (eV) |
| --- | --- |
| COC/C=C/[C@@H](C=O)P(C)C | 1.186 |
| CC(=O)C[C@@H](O)/C=C/P(C)C | 0.279 |
| CC/C=C/C(=O)OCP(C)C | 0.000 |

C20H29BrN2S (±0.015 eV):

| isomer | ΔH relative to the lowest isomer listed (eV) |
| --- | --- |
| Brc1ccncc1CCC[C@@]12CC[C@@H]1CCSC[C@H]1CCCN[C@H]12 | 0.109 |
| Brc1ccncc1CCC[C@@]12CC[C@H]1CCSC[C@@H]1CCCN[C@@H]12 | 0.000 |
| Brc1ccncc1CCC[C@@]12CC[C@@H]1CCSC[C@@H]1CCCN[C@@H]12 | 0.270 |
| Brc1ccncc1CCC[C@@]12CC[C@@H]1CCSC[C@H]1CCCN[C@@H]12 | 0.118 |

C6H9NOS (±0.008 eV):

| isomer | ΔH relative to the lowest isomer listed (eV) |
| --- | --- |
| C=C(C)[C@@H]1NC(=O)[C@@H]1S | 0.000 |
| C=C(C)[C@@H]1NC(=O)[C@H]1S | 0.003 |

C6H11NO3 (±0.009 eV):

| isomer | ΔH relative to the lowest isomer listed (eV) |
| --- | --- |
| CC(=O)O/C=C(\O)CCN | 0.000 |
| CC(=O)O/C=C(/O)CCN | 0.049 |